## Computed heats of reaction (gas phase, 298.15 K, machine-learned potential, ±3 kJ/mol)

reaction	type	ΔH (kJ/mol)	Gibbs energy of reaction (kJ/mol)	log10 K
CSc1cc(N)[nH]n1 + chlorine, ClCl -> CSc1n[nH]c(N)c1Cl + hydrogen chloride, Cl	chlorination of the aromatic ring	-114	-112	19.6
CSc1cc(N)[nH]n1 + hydrogen peroxide, OO -> CS(=O)c1cc(N)[nH]n1 + water, O	oxidation of the sulfur atom with hydrogen peroxide	-204	-197	34.6
CSc1cc(N)[nH]n1 + chlorine, ClCl -> Nc1cc(SCCl)n[nH]1 + hydrogen chloride, Cl	chlorination of a saturated carbon	-109	-106	18.6
CSc1cc(N)[nH]n1 + nitric acid, O[N+](=O)[O-] -> CSc1n[nH]c(N)c1[N+](=O)[O-] + water, O	nitration of the aromatic ring with nitric acid	-142	-131	23.0